**Reaction thermochemistry, calculated (isolated molecules, 298.15 K, ±2 kJ/mol)**

reaction: type, ΔH (kJ/mol), ΔG (kJ/mol)
C[Si](C)(C)CC=S + C ⇌ CC=S + C[Si](C)(C)C: exchange of groups with methane, 16.6, 13.2
C[Si](C)(C)CC=S + ClCl ⇌ C[Si](C)(CCl)CC=S + Cl: chlorination of a saturated carbon, -107.5, -104.6
CC=CC=CSC + C=CC=C ⇌ CC=CC1CC=CCC1SC: Diels-Alder reaction with 1,3-butadiene, -144.3, -80.5
CC=CC=CSC + [H][H] ⇌ CCCC=CSC: hydrogenation of the C=C bond, -99.3, -62.1
CN=C(CC(=O)O)OC + C ⇌ CCC(=O)O + CN=COC: exchange of groups with methane, 14.7, 7.0
CN=C(CC(=O)O)OC + ClCl ⇌ COC(CC(=O)O)=NCCl + Cl: chlorination of a saturated carbon, -126.6, -121.4